Calculated positions (Å) and forces (eV/Å, ±0.009), distorted molecules. Atoms in the order of the SMILES, hydrogens last

## CC(=O)Cc1ccc(P(C)C)s1

Energy above the relaxed shape: 1.464 eV

atom x y z Fx Fy Fz
C1 -2.976 0.918 1.745 -0.588 -0.008 -0.049
C2 -1.898 0.566 2.729 1.056 2.965 -4.024
O3 -2.074 -0.103 3.655 -0.630 -2.776 3.819
C4 -0.524 1.230 2.453 0.466 -1.917 -0.757
C5 -0.003 1.038 1.020 -0.746 1.282 0.496
C6 0.044 1.968 -0.055 -2.339 3.461 6.962
C7 0.473 1.471 -1.181 1.611 -2.398 -5.724
C8 0.776 0.101 -1.139 -0.895 0.376 2.319
P9 1.409 -0.917 -2.382 0.675 1.649 -2.942
C10 0.454 -2.387 -2.366 -3.392 -0.948 2.829
C11 2.943 -1.485 -1.742 2.122 -1.599 1.745
S12 0.467 -0.504 0.546 0.477 0.510 -1.877
H13 -3.950 0.581 2.117 0.305 -0.020 -0.231
H14 -2.997 1.986 1.601 -0.050 0.541 0.167
H15 -2.771 0.553 0.743 0.059 -0.435 0.013
H16 -0.610 2.249 2.662 -0.198 1.759 0.256
H17 0.156 0.795 3.195 0.006 0.091 -0.278
H18 -0.249 3.075 0.191 0.588 -2.245 -0.811
H19 0.519 2.032 -2.157 0.147 -0.717 1.238
H20 0.757 -3.161 -3.029 0.499 -0.418 -0.648
H21 0.480 -2.818 -1.277 -0.247 0.427 -1.838
H22 -0.671 -2.143 -2.601 2.135 -0.402 0.439
H23 3.743 -0.760 -1.574 -0.511 0.466 -0.146
H24 3.411 -2.186 -2.433 -0.234 -0.124 -0.292
H25 2.897 -2.061 -0.774 -0.318 0.482 -0.668

## C=C(C)[C@H](CO)OP(=O)(O)O

Energy above the relaxed shape: 0.412 eV

atom x y z Fx Fy Fz
C1 1.108 -2.349 -0.860 -0.708 2.395 1.654
C2 1.185 -1.168 -0.164 -1.129 -1.348 -0.773
C3 2.464 -0.527 0.241 0.180 -2.105 2.313
C4 -0.064 -0.417 0.283 -0.265 -0.649 -0.850
C5 -1.403 -1.056 -0.138 1.403 1.041 -1.837
O6 -2.495 -0.239 0.158 -0.760 0.822 1.152
O7 0.023 0.892 -0.262 0.268 0.812 -0.922
P8 -0.771 2.125 0.339 0.173 -0.726 0.341
O9 -1.104 1.837 1.727 -0.273 0.435 0.210
O10 -1.950 2.413 -0.665 -0.826 -1.101 -0.150
O11 0.162 3.374 0.114 -0.185 -0.980 1.744
H12 2.011 -2.841 -1.052 0.981 -0.794 -0.519
H13 0.162 -2.805 -1.109 0.127 -0.040 -0.104
H14 2.530 0.445 -0.114 0.395 1.709 -0.970
H15 3.317 -1.175 -0.007 -0.205 0.528 -0.182
H16 2.483 -0.420 1.372 -0.087 -0.153 -1.121
H17 -0.067 -0.300 1.345 0.117 -0.073 0.931
H18 -1.392 -1.142 -1.266 -0.080 -0.096 1.220
H19 -1.460 -2.017 0.301 -0.303 -1.082 0.486
H20 -2.466 0.093 1.090 0.208 -0.520 -1.012
H21 -2.535 1.594 -0.719 1.005 1.198 0.181
H22 0.133 3.704 -0.751 -0.040 0.729 -1.790

## N#Cc1ccc([C@H](N)CC=O)cc1

Energy above the relaxed shape: 4.052 eV

atom x y z Fx Fy Fz
N1 0.157 -4.254 3.333 0.290 -2.739 2.105
C2 0.164 -3.331 2.676 -0.684 -0.303 -0.083
C3 0.040 -2.285 1.837 6.023 1.958 -3.224
C4 -0.902 -1.386 1.815 -3.019 0.158 2.480
C5 -0.754 -0.192 1.108 -7.555 1.471 1.848
C6 0.218 0.151 0.362 5.575 -2.940 -2.559
C7 0.216 1.273 -0.573 1.126 0.094 -0.153
N8 -0.475 2.377 0.132 -2.277 0.172 -9.285
C9 -0.465 0.764 -1.918 -2.384 7.476 2.524
C10 -0.357 1.981 -2.946 -3.679 -6.054 -1.750
O11 0.209 2.959 -2.740 2.131 4.031 0.530
C12 1.320 -0.908 0.304 1.421 9.021 -4.864
C13 1.377 -1.895 1.043 -6.691 -4.920 5.459
H14 -1.748 -1.601 2.546 0.725 0.761 -1.410
H15 -1.732 0.458 1.051 2.100 -1.001 0.420
H16 1.314 1.517 -0.840 -1.566 -0.207 0.280
H17 -0.134 2.585 0.949 2.715 1.194 5.460
H18 -0.342 3.194 -0.556 -0.480 -1.259 1.931
H19 -1.532 0.542 -1.804 0.216 0.002 0.189
H20 -0.009 0.030 -2.352 2.921 -4.666 -2.196
H21 -0.945 1.711 -3.987 1.199 0.832 1.799
H22 2.300 -0.628 -0.220 -1.619 -0.217 0.310
H23 2.079 -2.580 1.113 3.511 -2.866 0.189